Conformers, calculated (gas phase, atoms numbered as in the SMILES, hydrogens last, ±0.1 kcal/mol):

**CS(=O)(=O)[C@H]1COC[C@@]2(OC(F)(F)F)[C@H](CCc3cnno3)C[C@@H]12**

| conformer | shape | ΔE (kcal/mol) |
| --- | --- | --- |
| 1 | C1-S2-C5-C6 74°; C8-C9-O10-C11 -62°; C9-O10-C11-F12 71°; C9-C15-C16-C17 174°; C15-C16-C17-C18 56° | 0.00 |
| 2 | C1-S2-C5-C6 168°; C8-C9-O10-C11 -102°; C9-O10-C11-F12 165°; C9-C15-C16-C17 82°; C15-C16-C17-C18 179° | 2.08 |
| 3 | C1-S2-C5-C6 170°; C8-C9-O10-C11 50°; C9-O10-C11-F12 159°; C9-C15-C16-C17 -173°; C15-C16-C17-C18 179° | 2.26 |
| 4 | C1-S2-C5-C6 67°; C8-C9-O10-C11 -100°; C9-O10-C11-F12 45°; C9-C15-C16-C17 83°; C15-C16-C17-C18 -178° | 2.27 |
| 5 | C1-S2-C5-C6 65°; C8-C9-O10-C11 50°; C9-O10-C11-F12 -82°; C9-C15-C16-C17 -174°; C15-C16-C17-C18 176° | 2.33 |

**CNc1ccccc1O[C@@]12CCC[C@H]1CCC2**

| conformer | shape | ΔE (kcal/mol) |
| --- | --- | --- |
| 1 | C1-N2-C3-C4 -19°; C7-C8-O9-C10 -2°; C8-O9-C10-C11 73° | 0.00 |
| 2 | C1-N2-C3-C4 -20°; C7-C8-O9-C10 -82°; C8-O9-C10-C11 73° | 1.47 |
| 3 | C1-N2-C3-C4 -25°; C7-C8-O9-C10 80°; C8-O9-C10-C11 67° | 2.23 |